## Computed conformers (gas phase, atoms numbered as in the SMILES, hydrogens last, ±0.1 kcal/mol)

### CP(C)/C=C(\O)CS

conformer	shape	relative energy (kcal/mol)
1	C1-P2-C4-C5 130°; C4-C5-O6-H16 1°; C4-C5-C7-S8 -113°; C5-C7-S8-H19 -60°	0.00
2	C1-P2-C4-C5 127°; C4-C5-O6-H16 -1°; C4-C5-C7-S8 107°; C5-C7-S8-H19 -65°	0.73
3	C1-P2-C4-C5 -133°; C4-C5-O6-H16 -1°; C4-C5-C7-S8 103°; C5-C7-S8-H19 170°	2.09

### CP(C)/C=C(/O)C[S@@](C)=O

conformer	shape	relative energy (kcal/mol)
1	C1-P2-C4-C5 125°; C4-C5-O6-H18 -159°; C4-C5-C7-S8 127°; C5-C7-S8-C9 -56°; hydrogen bond O6-H···O10 1.80 Å	0.00
2	C1-P2-C4-C5 -130°; C4-C5-O6-H18 -156°; C4-C5-C7-S8 123°; C5-C7-S8-C9 -57°; hydrogen bond O6-H···O10 1.81 Å	0.01
3	C1-P2-C4-C5 -130°; C4-C5-O6-H18 159°; C4-C5-C7-S8 -123°; C5-C7-S8-C9 -169°; hydrogen bond O6-H···O10 1.86 Å	1.90
4	C1-P2-C4-C5 -142°; C4-C5-O6-H18 -1°; C4-C5-C7-S8 -87°; C5-C7-S8-C9 -62°	3.99

### CP(C)/C=C(\O)C[S@@](C)=O

conformer	shape	relative energy (kcal/mol)
1	C1-P2-C4-C5 -66°; C4-C5-O6-H18 -159°; C4-C5-C7-S8 127°; C5-C7-S8-C9 -55°; hydrogen bond O6-H···O10 1.80 Å	0.00
2	C1-P2-C4-C5 165°; C4-C5-O6-H18 -160°; C4-C5-C7-S8 128°; C5-C7-S8-C9 -56°; hydrogen bond O6-H···O10 1.80 Å	0.38
3	C1-P2-C4-C5 -127°; C4-C5-O6-H18 -1°; C4-C5-C7-S8 -77°; C5-C7-S8-C9 -51°	0.62
4	C1-P2-C4-C5 -133°; C4-C5-O6-H18 0°; C4-C5-C7-S8 91°; C5-C7-S8-C9 176°	1.44
5	C1-P2-C4-C5 166°; C4-C5-O6-H18 157°; C4-C5-C7-S8 -123°; C5-C7-S8-C9 -169°; hydrogen bond O6-H···O10 1.86 Å	2.10

### CP(C)/C=C(\O)C[SiH3]

conformer	shape	relative energy (kcal/mol)
1	C1-P2-C4-C5 -129°; C4-C5-O6-H16 -1°; C4-C5-C7-Si8 -111°	0.00
2	C1-P2-C4-C5 127°; C4-C5-O6-H16 0°; C4-C5-C7-Si8 -116°	0.03
3	C1-P2-C4-C5 -126°; C4-C5-O6-H16 -1°; C4-C5-C7-Si8 -103°	0.04
4	C1-P2-C4-C5 -130°; C4-C5-O6-H16 0°; C4-C5-C7-Si8 43°	1.42
5	C1-P2-C4-C5 167°; C4-C5-O6-H16 178°; C4-C5-C7-Si8 107°	6.15

### CP(C)/C=C(\O)Cc1ccc(C#N)cc1

conformer	shape	relative energy (kcal/mol)
1	C1-P2-C4-C5 -129°; C4-C5-O6-H23 0°; C4-C5-C7-C8 0°; C5-C7-C8-C9 90°	0.00
2	C1-P2-C4-C5 -130°; C4-C5-O6-H23 -1°; C4-C5-C7-C8 112°; C5-C7-C8-C9 -86°	0.35
3	C1-P2-C4-C5 -127°; C4-C5-O6-H23 1°; C4-C5-C7-C8 -107°; C5-C7-C8-C9 101°	0.38
4	C1-P2-C4-C5 132°; C4-C5-O6-H23 -1°; C4-C5-C7-C8 115°; C5-C7-C8-C9 81°	0.39
5	C1-P2-C4-C5 128°; C4-C5-O6-H23 -1°; C4-C5-C7-C8 112°; C5-C7-C8-C9 -79°	0.39

### CP(C)C/C(O)=C/CCl

conformer	shape	relative energy (kcal/mol)
1	C1-P2-C4-C5 -177°; P2-C4-C5-O6 -56°; C4-C5-O6-H18 20°; C5-C7-C8-Cl9 111°	0.00
2	C1-P2-C4-C5 40°; P2-C4-C5-O6 -86°; C4-C5-O6-H18 160°; C5-C7-C8-Cl9 64°	0.15
3	C1-P2-C4-C5 76°; P2-C4-C5-O6 56°; C4-C5-O6-H18 -19°; C5-C7-C8-Cl9 108°	0.44
4	C1-P2-C4-C5 -176°; P2-C4-C5-O6 -74°; C4-C5-O6-H18 159°; C5-C7-C8-Cl9 65°	0.88
5	C1-P2-C4-C5 -176°; P2-C4-C5-O6 -73°; C4-C5-O6-H18 -164°; C5-C7-C8-Cl9 -65°	1.25